# Reaction thermochemistry, computed (isolated molecules, 298.15 K, ±0.6 kcal/mol)

| reaction | heat of reaction (kcal/mol) | Gibbs energy of reaction (kcal/mol) | log10 K |
| --- | --- | --- | --- |
| O=CC1CSCS1 + ClCl -> O=CC1CSC(Cl)S1 + Cl | -27.4 | -26.8 | 19.7 |
| SC1CSCS1 + ClCl -> SC1(Cl)CSCS1 + Cl | -26.4 | -25.3 | 18.5 |
| [SiH3]C1CSCS1 + ClCl -> [SiH3]C1CSC(Cl)S1 + Cl | -27.9 | -27.0 | 19.8 |
| C#CC1NC1CN + C -> C#C + CC1NC1CN | 6.1 | 5.9 | -4.3 |
| C#CC1NC1N(C)C + ClCl -> C#CC1NC1(Cl)N(C)C + Cl | -32.4 | -31.7 | 23.2 |
| C#CCC1NC1C(=C)C + Cl -> C#CCC1NC1C(C)CCl | -12.7 | -2.1 | 1.5 |
| C#CCC1NC1C(N)=O + C -> C#CC + CC1NC1C(N)=O | 2.0 | 0.1 | -0.1 |
| C#CCC1NC1CC#N + ClCl -> C#CC(Cl)C1NC1CC#N + Cl | -25.0 | -24.6 | 18.0 |
| C=C(C)C1NC1CC#N + C -> C=CC + CC1NC1CC#N | 7.1 | 4.9 | -3.6 |
| C=C(C)C1NC1SC + Cl -> CSC1NC1C(C)CCl | -12.8 | -1.8 | 1.3 |
| C=CC1NC1C#N + O -> N#CC1NC1CCO | -9.4 | 2.0 | -1.5 |
| C=CC1NC1C1CCC1 + [H][H] -> C=CC1NC1C(C)CC | -35.9 | -28.6 | 21.0 |